# Deprotonation enthalpies of c1nnc2[nH]nnc2n1, computed (isolated molecules, 298.15 K, from a machine-learned potential, ±0.5 kcal/mol)

ion formed: atom; deprotonation enthalpy (kcal/mol)
- c1nnc2[n-]nnc2n1: N; 317.7